Distorted molecules, computed positions (Å) and forces (kJ/mol/Å, ±0.9). Atoms in the order of the SMILES, hydrogens last

C=C[C@@H](C#CC)S/C=C\C(=C)C

Energy above the relaxed shape: 52.0 kJ/mol

atom x y z Fx Fy Fz
C1 -1.395 -1.444 -2.702 -5.1 16.3 17.8
C2 -0.495 -0.464 -2.683 22.5 121.5 -32.4
C3 -0.596 0.898 -1.950 -180.1 -692.6 511.3
C4 -1.874 0.933 -1.157 86.1 61.6 -90.8
C5 -2.911 1.024 -0.547 4.5 -1.0 -3.2
C6 -4.162 1.153 0.192 1.4 -6.0 5.7
S7 0.828 0.958 -0.742 19.2 44.8 -28.9
C8 0.525 -0.424 0.289 -28.4 1.9 -25.5
C9 1.261 -0.887 1.315 3.3 4.3 -1.4
C10 2.520 -0.398 1.869 0.8 2.4 -1.8
C11 3.062 -1.044 2.913 0.1 -1.7 2.2
C12 3.191 0.806 1.274 0.8 0.0 -1.8
H13 -1.233 -2.330 -3.299 8.2 -0.9 9.3
H14 -2.309 -1.377 -2.128 -4.4 3.0 -4.7
H15 0.419 -0.544 -3.257 2.0 -12.4 -4.5
H16 -0.472 1.656 -2.530 72.7 460.3 -351.6
H17 -4.511 2.184 0.174 1.2 -0.7 -0.5
H18 -4.025 0.858 1.231 -1.5 0.8 -0.9
H19 -4.936 0.523 -0.243 -0.9 -0.3 0.1
H20 -0.392 -0.943 0.041 -1.8 -1.3 0.1
H21 0.857 -1.763 1.810 -0.9 0.8 -1.2
H22 2.582 -1.912 3.344 0.3 0.0 0.0
H23 3.993 -0.715 3.354 0.3 0.0 0.1
H24 4.113 1.027 1.806 0.6 -0.1 1.3
H25 2.544 1.683 1.327 -0.1 -0.3 0.1
H26 3.430 0.644 0.223 -0.9 -0.1 1.4

CO[C@@H]1O[C@H]1CCl

Energy above the relaxed shape: 496.1 kJ/mol

atom x y z Fx Fy Fz
C1 -0.131 -2.004 1.394 494.3 -319.2 416.9
O2 -0.273 -0.663 1.303 24.6 15.2 398.4
C3 -0.093 -0.196 0.157 -182.5 181.8 -911.1
O4 1.117 -0.087 -0.627 106.8 103.6 262.3
C5 0.494 1.207 -0.172 -11.8 -786.6 414.1
C6 -0.038 1.826 -1.176 -411.9 488.1 -1371.4
Cl7 -1.511 2.973 -0.900 126.4 -101.6 28.0
H8 -0.032 -2.482 2.486 -120.2 172.0 -200.5
H9 -0.678 -2.560 0.779 -344.9 -175.8 -213.8
H10 0.862 -2.427 1.065 -8.5 128.6 -6.1
H11 -0.926 -0.748 -0.903 162.3 160.0 324.7
H12 0.608 1.780 0.662 197.1 96.1 252.1
H13 0.619 2.458 -1.975 -71.7 -72.6 266.2
H14 -0.394 1.130 -2.200 40.1 110.5 340.3